# Tautomeric equilibria (calculated, gas phase, 298.15 K, machine-learned potential, ±2 kJ/mol)

tautomer A: tautomer B, ΔH (A to B) (kJ/mol), ΔG (A to B) (kJ/mol)
NC(=O)CC(O)=NCCc1ccccc1: NC(=O)CC(=O)NCCc1ccccc1, -59, -60
N=C(O)CC(O)=NCCc1ccccc1: NC(=O)CC(=O)NCCc1ccccc1, -118, -120
NC(O)=CC(=O)NCCc1ccccc1: NC(=O)CC(=O)NCCc1ccccc1, -41, -42
NC(O)=CC(O)=NCCc1ccccc1: NC(=O)CC(=O)NCCc1ccccc1, -98, -102
N=C(O)CC(O)=NCCl: NC(=O)CC(=O)NCCl, -116, -117
NC(O)=CC(=O)NCCl: NC(=O)CC(=O)NCCl, -31, -35
N=C(O)CC(=O)NCCl: NC(=O)CC(=O)NCCl, -56, -59
NC(O)=CC(O)=NCCl: NC(=O)CC(=O)NCCl, -88, -93
N=C(O)CC(O)=NC=[N+]([O-])O: NC(=O)CC(=O)NC[N+](=O)[O-], -137, -141
N=C(O)CC(O)=NC[N+](=O)[O-]: NC(=O)CC(=O)NC[N+](=O)[O-], -124, -125
N=C(O)C=C(O)NC[N+](=O)[O-]: NC(=O)CC(=O)NC[N+](=O)[O-], -99, -103
N=C(O)CC(=O)NC=[N+]([O-])O: NC(=O)CC(=O)NC[N+](=O)[O-], -121, -120